Reaction energies, computed (isolated molecules, 298.15 K, ±0.5 to 1 kcal/mol)

reaction	type	heat of reaction (kcal/mol)	ΔG (kcal/mol)
CCCOCC(=O)O + C (methane) -> CCCOCC + O=CO (formic acid)	exchange of groups with methane	6.1	4.1
CCCOCC(=O)O + ClCl (chlorine) -> CCC(Cl)OCC(=O)O + Cl (hydrogen chloride)	chlorination of a saturated carbon	-35.1	-34.1
CCCOCC(=O)O -> CCCOC + O=C=O (carbon dioxide)	loss of carbon dioxide	-7.2	-17.8
CCCOCC(=O)O + ClCl (chlorine) -> CCCOC(Cl)C(=O)O + Cl (hydrogen chloride)	chlorination of a saturated carbon	-28.9	-28.2
CCCOCC(=O)O + CN (methylamine) -> CCCOCC(=O)NC + O (water)	condensation of the acid with methylamine	-9.7	-8.7
CCCOCC(=O)O + C (methane) -> CC(=O)O (acetic acid) + CCCOC	exchange of groups with methane	1.8	-0.7
CCCOCC(=O)O + CO (methanol) -> CCCOCC(=O)OC + O (water)	esterification with methanol	-5.0	-3.5
COCCC(CN)N(C)C + ClCl (chlorine) -> CN(C)C(CN)CCOCCl + Cl (hydrogen chloride)	chlorination of a saturated carbon	-33.4	-32.0
COCCC(CN)N(C)C + C (methane) -> CN (methylamine) + COCCC(C)N(C)C	exchange of groups with methane	3.8	2.2
COCCC(CN)N(C)C + C (methane) -> CCN (ethylamine) + COCCCN(C)C	exchange of groups with methane	2.8	0.8
COCCC(CN)N(C)C + ClCl (chlorine) -> COCCC(CN)N(C)CCl + Cl (hydrogen chloride)	chlorination of a saturated carbon	-34.7	-33.0
COC(=O)C1CC(C(N)=O)CO1 + C (methane) -> COC(=O)C1CC(C)CO1 + NC=O (formamide)	exchange of groups with methane	9.6	6.3
COC(=O)C1CC(C(N)=O)CO1 + C (methane) -> CC1CC(C(N)=O)CO1 + COC=O (methyl formate)	exchange of groups with methane	6.1	3.7
COC(=O)C1CC(C(N)=O)CO1 + O (water) -> CO (methanol) + NC(=O)C1COC(C(=O)O)C1	hydrolysis of the C(=O)-O bond	5.4	4.2
COC(=O)C1CC(C(N)=O)CO1 + ClCl (chlorine) -> COC(=O)C1CC(C(N)=O)C(Cl)O1 + Cl (hydrogen chloride)	chlorination of a saturated carbon	-31.8	-31.3
COC(=O)C1CC(C(N)=O)CO1 + O (water) -> COC(=O)C1CC(C(=O)O)CO1 + N (ammonia)	hydrolysis of the C(=O)-N bond	2.1	2.3
COC(=O)C1CC(C(N)=O)CO1 + ClCl (chlorine) -> COC(=O)C1(Cl)CC(C(N)=O)CO1 + Cl (hydrogen chloride)	chlorination of a saturated carbon	-29.8	-29.0
OOCC=Cc1ccccc1 + O[N+](=O)[O-] (nitric acid) -> O=[N+]([O-])c1cccc(C=CCOO)c1 + O (water)	nitration of the aromatic ring with nitric acid	-30.1	-28.7
OOCC=Cc1ccccc1 + O[N+](=O)[O-] (nitric acid) -> O=[N+]([O-])c1ccc(C=CCOO)cc1 + O (water)	nitration of the aromatic ring with nitric acid	-30.3	-28.8
OOCC=Cc1ccccc1 + ClCl (chlorine) -> OOCC=Cc1ccc(Cl)cc1 + Cl (hydrogen chloride)	chlorination of the aromatic ring	-29.3	-28.7
OOCC=Cc1ccccc1 + Cl (hydrogen chloride) -> OOCC(Cl)Cc1ccccc1	addition of hydrogen chloride to the C=C bond	-12.7	-1.6
OOCC=Cc1ccccc1 + Cl (hydrogen chloride) -> OOCCC(Cl)c1ccccc1	addition of hydrogen chloride to the C=C bond	-12.9	-1.0
OOCC=Cc1ccccc1 + Br (hydrogen bromide) -> OOCC(Br)Cc1ccccc1	addition of hydrogen bromide to the C=C bond	-15.6	-4.6
OOCC=Cc1ccccc1 + C (methane) -> CC=Cc1ccccc1 + COO (methyl hydroperoxide)	exchange of groups with methane	4.8	2.4
OOCC=Cc1ccccc1 + ClCl (chlorine) -> OOCC=Cc1ccccc1Cl + Cl (hydrogen chloride)	chlorination of the aromatic ring	-28.7	-27.9
COC(=O)CNS(=O)(=O)c1cccc(CO)c1 + O[N+](=O)[O-] (nitric acid) -> COC(=O)CNS(=O)(=O)c1cc(CO)cc([N+](=O)[O-])c1 + O (water)	nitration of the aromatic ring with nitric acid	-25.4	-24.5
COC(=O)CNS(=O)(=O)c1cccc(CO)c1 + O (water) -> CO (methanol) + O=C(O)CNS(=O)(=O)c1cccc(CO)c1	hydrolysis of the C(=O)-O bond	4.9	5.0
COC(=O)CNS(=O)(=O)c1cccc(CO)c1 + O[N+](=O)[O-] (nitric acid) -> COC(=O)CNS(=O)(=O)c1ccc([N+](=O)[O-])c(CO)c1 + O (water)	nitration of the aromatic ring with nitric acid	-25.3	-23.6
COC(=O)CNS(=O)(=O)c1cccc(CO)c1 + ClCl (chlorine) -> COC(=O)C(Cl)NS(=O)(=O)c1cccc(CO)c1 + Cl (hydrogen chloride)	chlorination of a saturated carbon	-25.0	-24.0
COC(=O)CNS(=O)(=O)c1cccc(CO)c1 + ClCl (chlorine) -> COC(=O)CNS(=O)(=O)c1cc(CO)ccc1Cl + Cl (hydrogen chloride)	chlorination of the aromatic ring	-24.7	-24.6
COC(=O)CNS(=O)(=O)c1cccc(CO)c1 -> COC(=O)CNS(=O)(=O)c1cccc(C=O)c1 + [H][H] (hydrogen)	loss of hydrogen from the alcohol	15.4	6.7
COC(=O)CNS(=O)(=O)c1cccc(CO)c1 + ClCl (chlorine) -> O=C(CNS(=O)(=O)c1cccc(CO)c1)OCCl + Cl (hydrogen chloride)	chlorination of a saturated carbon	-25.7	-24.9
COC(=O)CNS(=O)(=O)c1cccc(CO)c1 + C (methane) -> CCNS(=O)(=O)c1cccc(CO)c1 + COC=O (methyl formate)	exchange of groups with methane	9.8	6.3
CC(CC=NO)c1c[nH]cn1 + ClCl (chlorine) -> CC(Cl)(CC=NO)c1c[nH]cn1 + Cl (hydrogen chloride)	chlorination of a saturated carbon	-31.8	-30.7
CC(CC=NO)c1c[nH]cn1 + C (methane) -> CC (ethane) + ON=CCCc1c[nH]cn1	exchange of groups with methane	4.5	3.5
CC(CC=NO)c1c[nH]cn1 + O[N+](=O)[O-] (nitric acid) -> CC(CC=NO)c1nc[nH]c1[N+](=O)[O-] + O (water)	nitration of the aromatic ring with nitric acid	-29.0	-26.7
CC(CC=NO)c1c[nH]cn1 + [H][H] (hydrogen) -> CC(CCNO)c1c[nH]cn1	hydrogenation of the C=N bond	-14.8	-4.7
CC(CC=NO)c1c[nH]cn1 + C (methane) -> CCC=NO + CCc1c[nH]cn1	exchange of groups with methane	5.3	2.7
CC(CC=NO)c1c[nH]cn1 + ClCl (chlorine) -> CC(CC=NO)c1nc[nH]c1Cl + Cl (hydrogen chloride)	chlorination of the aromatic ring	-26.3	-25.6
CC(CC=NO)c1c[nH]cn1 + ClCl (chlorine) -> CC(CC=NO)c1c[nH]c(Cl)n1 + Cl (hydrogen chloride)	chlorination of the aromatic ring	-27.4	-26.5
CC(CC=NO)c1c[nH]cn1 + ClCl (chlorine) -> ON=CCC(CCl)c1c[nH]cn1 + Cl (hydrogen chloride)	chlorination of a saturated carbon	-28.8	-28.3
CN(C)c1cccc(C(=O)O)n1 + O[N+](=O)[O-] (nitric acid) -> CN(C)c1ccc([N+](=O)[O-])c(C(=O)O)n1 + O (water)	nitration of the aromatic ring with nitric acid	-21.4	-20.7
CN(C)c1cccc(C(=O)O)n1 + C (methane) -> Cc1cccc(N(C)C)n1 + O=CO (formic acid)	exchange of groups with methane	9.6	6.9
CN(C)c1cccc(C(=O)O)n1 + CO (methanol) -> COC(=O)c1cccc(N(C)C)n1 + O (water)	esterification with methanol	-1.6	-0.7
CN(C)c1cccc(C(=O)O)n1 + ClCl (chlorine) -> CN(C)c1ccc(Cl)c(C(=O)O)n1 + Cl (hydrogen chloride)	chlorination of the aromatic ring	-23.1	-22.7
CN(C)c1cccc(C(=O)O)n1 + ClCl (chlorine) -> CN(CCl)c1cccc(C(=O)O)n1 + Cl (hydrogen chloride)	chlorination of a saturated carbon	-31.7	-30.6
CN(C)c1cccc(C(=O)O)n1 + ClCl (chlorine) -> CN(C)c1cc(Cl)cc(C(=O)O)n1 + Cl (hydrogen chloride)	chlorination of the aromatic ring	-29.0	-28.7
CN(C)c1cccc(C(=O)O)n1 + CN (methylamine) -> CNC(=O)c1cccc(N(C)C)n1 + O (water)	condensation of the acid with methylamine	-8.7	-8.3
CN(C)c1cccc(C(=O)O)n1 -> CN(C)c1ccccn1 (2-dimethylaminopyridine) + O=C=O (carbon dioxide)	loss of carbon dioxide	-2.2	-13.1
CC(C)C(=O)CC1CC1 + O (water) -> CC(C)C(O)(O)CC1CC1	hydration of the carbonyl group	-6.6	5.9
CC(C)C(=O)CC1CC1 + [H][H] (hydrogen) -> CCCCC(=O)C(C)C	opening of the three-membered ring with hydrogen	-37.4	-29.5
CC(C)C(=O)CC1CC1 + NO (hydroxylamine) -> CC(C)C(CC1CC1)=NO + O (water)	oxime formation	-10.8	-8.8
CC(C)C(=O)CC1CC1 + [H][H] (hydrogen) -> CC(C)CC(=O)C(C)C	opening of the three-membered ring with hydrogen	-38.7	-30.4
CC(C)C(=O)CC1CC1 + ClCl (chlorine) -> CC(CCl)C(=O)CC1CC1 + Cl (hydrogen chloride)	chlorination of a saturated carbon	-29.3	-28.5
CC(C)C(=O)CC1CC1 + ClCl (chlorine) -> CC(C)C(=O)CC1(Cl)CC1 + Cl (hydrogen chloride)	chlorination of a saturated carbon	-29.9	-28.8
CC(C)C(=O)CC1CC1 + C (methane) -> CC (ethane) + CCC(=O)CC1CC1	exchange of groups with methane	2.9	1.7
CC(C)C(=O)CC1CC1 + CN (methylamine) -> CN=C(CC1CC1)C(C)C + O (water)	imine formation with methylamine	0.3	1.6